## Conformers, calculated (isolated molecules, atoms numbered as in the SMILES, hydrogens last, ±0.4 kJ/mol)

### COc1cccc(-c2ccc(C#N)cc2)c1

| conformer | shape | relative energy (kJ/mol) |
| --- | --- | --- |
| 1 | C1-O2-C3-C4 -2°; C6-C7-C8-C9 38° | 0.0 |
| 2 | C1-O2-C3-C4 -180°; C6-C7-C8-C9 141° | 0.0 |

### C#CCC(=O)SC[Si](C)(C)C

| conformer | shape | relative energy (kJ/mol) |
| --- | --- | --- |
| 1 | C2-C3-C4-O5 -87°; C3-C4-S6-C7 -174°; C4-S6-C7-Si8 90°; S6-C7-Si8-C9 64° | 0.0 |
| 2 | C2-C3-C4-O5 -90°; C3-C4-S6-C7 -179°; C4-S6-C7-Si8 -95°; S6-C7-Si8-C9 178° | 2.9 |
| 3 | C2-C3-C4-O5 -4°; C3-C4-S6-C7 -179°; C4-S6-C7-Si8 92°; S6-C7-Si8-C9 -58° | 3.3 |
| 4 | C2-C3-C4-O5 94°; C3-C4-S6-C7 177°; C4-S6-C7-Si8 -178°; S6-C7-Si8-C9 -61° | 4.2 |

### COC(=O)/C=C(\C)c1ccc(N)cc1

| conformer | shape | relative energy (kJ/mol) |
| --- | --- | --- |
| 1 | C1-O2-C3-O4 0°; O2-C3-C5-C6 -177°; C5-C6-C8-C9 151°; C10-C11-N12-H24 25° | 0.0 |
| 2 | C1-O2-C3-O4 0°; O2-C3-C5-C6 178°; C5-C6-C8-C9 -30°; C10-C11-N12-H24 158° | 0.2 |
| 3 | C1-O2-C3-O4 1°; O2-C3-C5-C6 13°; C5-C6-C8-C9 149°; C10-C11-N12-H24 -25° | 8.5 |